Reaction thermochemistry, calculated (isolated molecules, 298.15 K, ±2 kJ/mol)

| reaction | type | heat of reaction (kJ/mol) | Gibbs energy of reaction (kJ/mol) |
| --- | --- | --- | --- |
| NCC1CCC(S)CC1 + ClCl ⇌ NCC1CCC(S)CC1Cl + Cl | chlorination of a saturated carbon | -133.0 | -129.0 |
| NCC1CCC(S)CC1 + C ⇌ CC1CCC(S)CC1 + CN | exchange of groups with methane | 17.5 | 9.8 |
| NCC1CCC(S)CC1 + ClCl ⇌ NC(Cl)C1CCC(S)CC1 + Cl | chlorination of a saturated carbon | -150.8 | -147.0 |
| NCC1CCCCC1 + C ⇌ CC1CCCCC1 + CN | exchange of groups with methane | 17.3 | 9.5 |
| NCC1CCCCC1 + ClCl ⇌ NCC1(Cl)CCCCC1 + Cl | chlorination of a saturated carbon | -146.7 | -141.6 |
| NCC1CCCCC1 + ClCl ⇌ NCC1CCC(Cl)CC1 + Cl | chlorination of a saturated carbon | -136.5 | -134.5 |
| O=C(O)C1CCCCC1 ⇌ C1CCCCC1 + O=C=O | loss of carbon dioxide | -21.3 | -61.0 |
| O=C(O)C1CCCCC1 + C ⇌ CC1CCCCC1 + O=CO | exchange of groups with methane | 37.8 | 30.3 |
| O=C(O)C1CCCCC1 + ClCl ⇌ O=C(O)C1CCCCC1Cl + Cl | chlorination of a saturated carbon | -131.1 | -128.7 |
| O=C(O)C1CCCCC1 + CN ⇌ CNC(=O)C1CCCCC1 + O | condensation of the acid with methylamine | -26.5 | -24.9 |
| O=C(O)C1CCCCC1 + ClCl ⇌ O=C(O)C1(Cl)CCCCC1 + Cl | chlorination of a saturated carbon | -121.2 | -116.8 |
| O=C(O)C1CCCCC1 + CO ⇌ COC(=O)C1CCCCC1 + O | esterification with methanol | -20.4 | -15.4 |
| O=CC1CCCCC1 + [H][H] ⇌ OCC1CCCCC1 | hydrogenation of the C=O bond | -69.7 | -33.1 |
| O=CC1CCCCC1 + ClCl ⇌ O=CC1CCCCC1Cl + Cl | chlorination of a saturated carbon | -129.7 | -126.0 |
| O=CC1CCCCC1 + C#N ⇌ N#CC(O)C1CCCCC1 | addition of hydrogen cyanide to the carbonyl group | -58.5 | -11.8 |
| O=CC1CCCCC1 + OO ⇌ O=C(O)C1CCCCC1 + O | oxidation of the C(=O)-H group with hydrogen peroxide | -370.2 | -364.0 |
| O=CC1CCCCC1 + C ⇌ C=O + CC1CCCCC1 | exchange of groups with methane | 42.8 | 38.8 |
| O=CC1CCCCC1 + O ⇌ OC(O)C1CCCCC1 | hydration of the carbonyl group | -29.6 | 18.8 |
| O=CC1CCCCC1 + ClCl ⇌ O=CC1CCCC(Cl)C1 + Cl | chlorination of a saturated carbon | -134.3 | -131.4 |
| O=CC1CCCCC1 + NO ⇌ ON=CC1CCCCC1 + O | oxime formation | -54.3 | -48.9 |
| OC1CCCCC1 + ClCl ⇌ OC1(Cl)CCCCC1 + Cl | chlorination of a saturated carbon | -152.5 | -148.2 |
| OC1CCCCC1 + ClCl ⇌ OC1CCCC(Cl)C1 + Cl | chlorination of a saturated carbon | -133.3 | -130.8 |
| OC1CCCCC1 ⇌ O=C1CCCCC1 + [H][H] | loss of hydrogen from the alcohol | 61.9 | 24.2 |
| OC1CCCCC1 ⇌ C1=CCCCC1 + O | loss of water | 44.8 | -1.6 |
| OCC1CCC(S)CC1 + ClCl ⇌ OCC1(Cl)CCC(S)CC1 + Cl | chlorination of a saturated carbon | -146.4 | -140.7 |
| OCC1CCC(S)CC1 ⇌ O=CC1CCC(S)CC1 + [H][H] | loss of hydrogen from the alcohol | 71.6 | 35.0 |
| OCC1CCC(S)CC1 + C ⇌ CC1CCC(S)CC1 + CO | exchange of groups with methane | 22.1 | 14.4 |
| OCC1CCC(S)CC1 + ClCl ⇌ OCC1CCC(S)(Cl)CC1 + Cl | chlorination of a saturated carbon | -126.2 | -122.2 |
| OCC1CCC(S)CC1 ⇌ C=C1CCC(S)CC1 + O | loss of water | 29.0 | -16.9 |
| BrC1CCCO1 + Cl ⇌ ClC1CCCO1 + Br | exchange of bromine for chlorine | 6.9 | 6.6 |
| BrC1CCCO1 ⇌ C1=COCC1 + Br | loss of hydrogen bromide | 76.7 | 32.7 |
| BrC1CCCO1 + ClCl ⇌ ClC1CCOC1Br + Cl | chlorination of a saturated carbon | -122.5 | -119.7 |
| BrC1CCCO1 + ClCl ⇌ ClC1COC(Br)C1 + Cl | chlorination of a saturated carbon | -118.1 | -115.0 |
| BrC1CCCO1 + N ⇌ NC1CCCO1 + Br | exchange of bromine for amino | 9.3 | 11.8 |
| C#CC1CCCO1 + ClCl ⇌ C#CC1CC(Cl)CO1 + Cl | chlorination of a saturated carbon | -123.4 | -119.9 |
| C#CC1CCCO1 + ClCl ⇌ C#CC1OCCC1Cl + Cl | chlorination of a saturated carbon | -123.9 | -120.7 |
| C#CC1CCCO1 + [H][H] ⇌ C=CC1CCCO1 | hydrogenation of the C#C bond to C=C | -178.4 | -139.8 |
| C#CC1CCCO1 + C ⇌ C#C + CC1CCCO1 | exchange of groups with methane | 13.8 | 14.4 |